## Computed acidities (isolated molecules, 298.15 K, from a machine-learned potential, ±2 kJ/mol)

### COCC(O)CCO

| ion formed | atom | deprotonation enthalpy (kJ/mol) |
| --- | --- | --- |
| COCC([O-])CCO | O | 1501.4 |
| COCC(O)CC[O-] | O | 1503.2 |

### COCC(O)CCc1ccccc1

| ion formed | atom | deprotonation enthalpy (kJ/mol) |
| --- | --- | --- |
| COCC([O-])CCc1ccccc1 | O | 1534.6 |

### COCC(O)CN(C)C

| ion formed | atom | deprotonation enthalpy (kJ/mol) |
| --- | --- | --- |
| COCC([O-])CN(C)C | O | 1554.7 |

### COCC(O)COC

| ion formed | atom | deprotonation enthalpy (kJ/mol) |
| --- | --- | --- |
| COCC([O-])COC | O | 1551.1 |

### COCC(O)COC(C)=O

| ion formed | atom | deprotonation enthalpy (kJ/mol) |
| --- | --- | --- |
| [CH2-]C(=O)OCC(O)COC | C | 1507.3 |
| COCC([O-])COC(C)=O | O | 1542.5 |

### COCC(O)COOC

| ion formed | atom | deprotonation enthalpy (kJ/mol) |
| --- | --- | --- |
| COCC([O-])COOC | O | 1536.6 |